Computed proton affinities (gas phase, 298.15 K, machine-learned potential, ±0.6 kcal/mol):

COCNC(=O)c1cccc(F)c1:

| ion formed | atom | proton affinity (kcal/mol) |
| --- | --- | --- |
| COCNC(=[OH+])c1cccc(F)c1 | O | 211.4 |

COCNC(=O)c1cccc(NC(C)=O)c1:

| ion formed | atom | proton affinity (kcal/mol) |
| --- | --- | --- |
| COCNC(=[OH+])c1cccc(NC(C)=O)c1 | O | 222.4 |
| COCNC(=O)c1cccc(NC(C)=[OH+])c1 | O | 208.8 |

COCNC(=O)c1cccc(O)c1:

| ion formed | atom | proton affinity (kcal/mol) |
| --- | --- | --- |
| COCNC(=[OH+])c1cccc(O)c1 | O | 218.1 |
| COCNC(=O)c1cccc([OH2+])c1 | O | 175.4 |

COCNC(=O)c1cccc(OC(C)=O)c1:

| ion formed | atom | proton affinity (kcal/mol) |
| --- | --- | --- |
| COCNC(=[OH+])c1cccc(OC(C)=O)c1 | O | 217.9 |
| COCNC(=O)c1cccc(OC(C)=[OH+])c1 | O | 199.2 |

COCNC(=O)c1cccc(S)c1:

| ion formed | atom | proton affinity (kcal/mol) |
| --- | --- | --- |
| COCNC(=[OH+])c1cccc(S)c1 | O | 214.0 |
| COCNC(=O)c1cccc([SH2+])c1 | S | 187.5 |

COCNC(=O)c1cccc(SC)c1:

| ion formed | atom | proton affinity (kcal/mol) |
| --- | --- | --- |
| COCNC(=[OH+])c1cccc(SC)c1 | O | 215.8 |
| COCNC(=O)c1cccc([SH+]C)c1 | S | 199.6 |